**Calculated bond dissociation enthalpies (gas phase, 298.15 K, ±0.019 eV)**

C=CCCC=N

| bond | radicals formed | bond dissociation enthalpy (eV) |
| --- | --- | --- |
| C-C | [CH2]C=C (allyl radical) + [CH2]C=N | 2.803 |
| C-H | C=C[CH]CC=N + [H] (hydrogen atom) | 3.715 |
| C-H | C=CC[CH]C=N + [H] (hydrogen atom) | 3.832 |
| C-C | [CH2]CC=C + [CH]=N | 3.879 |
| N-H | C=CCCC=[N] + [H] (hydrogen atom) | 3.903 |
| C-H | C=CCC[C]=N + [H] (hydrogen atom) | 4.137 |
| C-C | [CH]=C (vinyl radical) + [CH2]CC=N | 4.375 |
| C-H | C=[C]CCC=N + [H] (hydrogen atom) | 4.668 |
| C-H | [CH]=CCCC=N + [H] (hydrogen atom) | 4.799 |

O=NOCC1CCC1

| bond | radicals formed | bond dissociation enthalpy (eV) |
| --- | --- | --- |
| N-O | [N]=O + [O]CC1CCC1 | 1.792 |
| C-O | [O]N=O + [CH2]C1CCC1 | 2.581 |
| C-C | [CH2]ON=O + [CH]1CCC1 | 3.862 |
| C-H | O=NO[CH]C1CCC1 + [H] (hydrogen atom) | 4.139 |
| C-H | O=NOC[C]1CCC1 + [H] (hydrogen atom) | 4.319 |
| C-H | O=NOCC1C[CH]C1 + [H] (hydrogen atom) | 4.331 |
| C-H | O=NOCC1[CH]CC1 + [H] (hydrogen atom) | 4.361 |

Fc1cnccn1

| bond | radicals formed | bond dissociation enthalpy (eV) |
| --- | --- | --- |
| C-H | Fc1[c]nccn1 + [H] (hydrogen atom) | 4.697 |
| C-H | Fc1cnc[c]n1 + [H] (hydrogen atom) | 4.724 |
| C-H | Fc1cn[c]cn1 + [H] (hydrogen atom) | 4.759 |
| C-F | [F] (fluorine atom) + [c]1cnccn1 | 5.422 |